Computed electron affinities of radicals (isolated molecules, 298.15 K, ±1.9 kJ/mol)

radical: anion, electron affinity (kJ/mol)
CC(C[O])CN(C)C: CC(C[O-])CN(C)C, 184.1
CC([CH]C(N)=O)CO: CC([CH-]C(N)=O)CO, 185.9
CC(C[O])CC1CC1: CC(C[O-])CC1CC1, 189.9
CC([CH]S(C)(=O)=O)C(C)(C)C: CC([CH-]S(C)(=O)=O)C(C)(C)C, 195.4
CC(C[O])CC(C)(C)C: CC(C[O-])CC(C)(C)C, 196.1
CC(C[O])CCN: CC(C[O-])CCN, 212.8
[CH2]S(=O)(=O)CC(C)C(C)(C)C: [CH2-]S(=O)(=O)CC(C)C(C)(C)C, 219.1
CC([CH]S(C)(=O)=O)C(F)(F)F: CC([CH-]S(C)(=O)=O)C(F)(F)F, 240.3
[CH2]S(=O)(=O)CC(C)C(F)(F)F: [CH2-]S(=O)(=O)CC(C)C(F)(F)F, 249.6
CC(CO)CC([NH])=O: CC(CO)CC([NH-])=O, 321.3
CC(CO)P([O])(=O)O: CC(CO)P(=O)([O-])O, 439.3